## Calculated geometry (gas phase, Å, at the energy minimum)

18
C7H5N5S
H 1.4402 1.6832 -4.2771
C -0.8803 -0.5259 2.1293
H -1.5670 0.2704 1.8792
N 0.8360 0.9565 -2.3893
C 0.6870 1.7226 -3.5063
C -0.1755 1.1494 -1.5894
H -0.3120 -2.6219 4.5236
N -0.4319 0.5643 -0.3391
H -0.7539 3.1694 -4.3375
C 0.1442 -0.8879 1.2543
S -1.3609 2.2719 -2.1417
N 0.4105 -0.3049 -0.0075
C -0.1762 -2.1201 3.5754
C -0.4403 2.4996 -3.5558
N 0.8361 -2.5428 2.8204
C 0.9889 -1.9143 1.6551
H 1.8003 -2.2271 1.0106
N -1.0450 -1.1425 3.2958
SMILES: c1ncc(/N=N/c2nccs2)cn1

34
C11H17N5S
H 0.5554 -0.0278 -2.2791
H -4.2438 2.0595 -1.8404
C -1.1020 1.9586 -0.8178
C 1.4006 0.5910 0.1928
N 4.1697 -2.9175 2.0081
H 3.0273 -0.4134 -0.7051
H 1.3059 1.0299 1.1850
H -0.4264 2.6619 -0.3275
H -4.2557 -0.2266 -1.3384
C 0.1318 -0.1814 -0.1490
C 0.1521 -0.7522 -1.5686
C -2.2601 -0.2764 -0.5287
H -1.3384 0.8818 1.0246
C -2.4870 2.5730 -0.9351
H -2.4428 3.4941 -1.5146
C -3.5718 0.4419 -0.8150
S -1.5757 -1.1217 -1.9995
H 0.0479 -1.0131 0.5546
H 3.5434 -3.5080 3.9026
N 2.3439 -2.0017 3.2330
C 3.3554 -2.8303 3.0838
H -2.8581 2.8267 0.0717
N 2.6000 -0.2298 0.1851
H -2.4518 -1.0389 0.2274
C -1.1478 0.6492 -0.0282
C 3.9055 -2.0707 1.0481
C 2.8364 -1.1485 1.1640
H 4.5281 -2.0914 0.1598
H 0.7413 -1.6651 -1.6314
N -3.3571 1.6300 -1.6191
H -4.0235 0.6807 0.1619
H -0.7286 1.7773 -1.8274
N 2.0638 -1.1379 2.2450
H 1.5620 1.3969 -0.5224
SMILES: c1ncc(NC[C@@H]2CS[C@@H]3CNCC[C@H]23)nn1

34
C11H17N5S
N 2.1844 1.6946 -2.6553
N -3.1187 -3.6813 1.3646
S -0.9661 2.1102 -1.6666
H -1.7339 -0.1223 0.0785
H 1.6084 -0.3460 -2.7933
C 1.1703 0.6658 -2.7791
H 2.6155 1.6493 0.6825
H -1.8943 2.5667 0.5117
N -0.5996 -1.0731 1.5415
C -0.1980 1.2101 0.7513
H 1.2560 -0.2189 0.0099
H 0.1396 -0.9339 2.2142
H -0.3994 -0.2170 -1.6619
C -1.2970 -2.2257 1.7698
N -1.3235 -4.2704 2.8087
C 0.1928 0.6982 -1.6100
C 2.0578 1.7544 -0.2505
C -2.5327 -2.5216 1.1568
C 0.8821 0.7773 -0.2433
H -1.9938 0.5078 1.7008
H 0.2627 1.4954 1.7033
H -0.3194 3.3380 0.3088
H -3.0332 -1.8151 0.5080
H 3.3987 0.4994 -1.3747
C 2.9667 1.5114 -1.4427
H 3.7891 2.2252 -1.4427
H 2.7807 1.6871 -3.4700
C -0.8853 2.4273 0.1267
H -2.9129 -5.4810 2.3776
C -1.2307 0.1202 1.0154
H 0.6315 0.8031 -3.7166
C -2.4666 -4.5169 2.1873
N -0.7281 -3.1001 2.6027
H 1.6969 2.7818 -0.3134
SMILES: c1ncc(NC[C@@H]2CS[C@H]3CNCC[C@@H]23)nn1

34
C11H17N5S
H 2.0891 0.6428 0.5284
N -2.1691 -4.5031 2.2140
H -2.1801 -4.5840 0.1595
C -1.8671 -4.0256 1.0357
C 0.7332 1.5117 -1.7094
C -1.1501 -2.8106 0.9044
H 2.9783 2.8631 1.0929
H 0.4401 -1.1989 -1.4826
N 2.5221 2.8896 -0.9334
H 0.8454 -1.2378 0.2416
N -0.8528 -2.3034 -0.3231
H 3.0678 3.7290 -1.0678
C 1.4026 2.8645 -1.8716
C -0.7116 0.1638 -0.2686
H -2.1622 -0.4648 -1.7833
H 1.4101 3.6029 0.7411
C 0.0278 -1.1565 -0.4750
N -1.0816 -2.6209 3.1875
H 1.7897 2.9991 -2.8810
C 2.0952 2.7878 0.4599
S -0.7151 1.2085 -2.7658
H -1.2476 0.1034 0.6802
H -1.9802 -4.1114 4.2491
C 1.3826 1.4582 0.6932
H 1.0293 1.3959 1.7237
C 0.2175 1.3734 -0.2821
C -1.7492 -3.7526 3.2577
C -1.6892 0.4423 -1.4116
N -0.7682 -2.1282 1.9791
H -0.9645 -2.9224 -1.1040
H -0.4214 2.2480 -0.1005
H -2.4661 1.1366 -1.0983
H 0.6573 3.6508 -1.6810
H 1.4880 0.7488 -1.9089
SMILES: c1ncc(NC[C@@H]2CS[C@H]3CNCC[C@H]23)nn1

24
C10H7N7
C 3.4812 2.2007 -1.8969
H -3.4194 -2.8747 -1.2356
N -0.5101 0.2076 2.8461
N 0.1940 0.0868 -0.7985
C -0.3405 -0.1244 0.4499
N 2.4399 2.2083 -2.7300
N -1.9507 -1.5861 -0.5931
C -2.0471 -1.2551 1.7683
C 1.3282 0.8230 -1.1320
C -1.5223 -0.6177 2.9214
H 0.8833 1.1585 1.6589
N 3.5606 1.5593 -0.7332
N -3.1117 -2.0902 1.8832
C -1.4575 -1.0067 0.5229
N -3.5754 -2.6548 0.8080
C 2.4880 0.8634 -0.3600
H -0.3564 -0.2961 -1.5517
H 2.5638 0.3134 0.5681
H 4.3510 2.7654 -2.2007
C 0.0670 0.4527 1.6377
C 1.3706 1.5260 -2.3362
C -2.9775 -2.3755 -0.3854
H -1.9709 -0.8090 3.8872
H 0.5119 1.5251 -2.9984
SMILES: c1ncc(Nc2cncc3nncnc23)cn1

18
C6H6N6
H -0.7516 -2.8191 0.3444
N -2.1399 0.3427 1.9094
C 1.1455 0.4318 -0.9635
H -3.4013 -0.9637 2.8761
C 1.9070 2.3291 -1.4005
N 0.9496 1.6968 -0.6569
H 0.7508 -1.5541 -0.8435
C -2.5872 -0.8807 2.1703
C -1.1355 -1.9008 0.7787
C -0.5853 -0.6697 0.4233
H 2.5591 -0.5005 -2.2677
N 2.6668 1.5508 -2.1334
N -2.1310 -2.0203 1.6461
H 2.0360 3.3965 -1.3907
N 2.1629 0.3158 -1.8416
H -0.7664 1.4451 0.8166
C -1.1371 0.4568 1.0353
N 0.4578 -0.6566 -0.5024
SMILES: c1ncc(Nc2ncn[nH]2)cn1